# Vibrations of C(#Cc1cc2ncnnc2cc1Sc1ncon1)c1ccncn1, C15H7N7OS (calculated, gas phase, harmonic)

Frequencies (harmonic, cm-1): 24, 30, 34, 46, 56, 72, 93, 120, 124, 173, 185, 235, 249, 270, 289, 308, 370, 379, 391, 404, 465, 481, 491, 522, 534, 566, 590, 608, 615, 629, 660, 677, 699, 712, 729, 790, 803, 820, 849, 871, 901, 913, 914, 918, 970, 971, 974, 980, 987, 1001, 1024, 1024, 1048, 1100, 1147, 1151, 1158, 1184, 1202, 1236, 1263, 1265, 1293, 1318, 1324, 1344, 1376, 1418, 1423, 1459, 1473, 1481, 1502, 1548, 1571, 1584, 1594, 1618, 1644, 2288, 3183, 3194, 3210, 3210, 3212, 3213, 3276
Zero-point energy: 128.7 kcal/mol
Entropy at 298.15 K (vibrations below 60 cm^-1 counted as 60): 592.4 J/(mol K)
Rotational constants (GHz): 0.428, 0.128, 0.107